## Calculated acidities (gas phase, 298.15 K, ±0.02 eV)

### CC(C)CC(=O)Nc1ccncn1

ion formed: atom; deprotonation enthalpy (eV)
- CC(C)CC(=O)[N-]c1ccncn1: N; 14.858
- CC(C)[CH-]C(=O)Nc1ccncn1: C; 15.455

### C=CC=CC=CB(O)O

- C=CC=CC=CB([O-])O: O; 15.338

### NC(=O)c1cccc(O)n1

- NC(=O)c1cccc([O-])n1: O; 14.676
- [NH-]C(=O)c1cccc(O)n1: N; 15.575

### CC(=O)CC=C(O)Cc1ccc(N)cc1

- CC(=O)CC=C([O-])Cc1ccc(N)cc1: O; 14.960
- CC(=O)[CH-]C=C(O)Cc1ccc(N)cc1: C; 14.975
- CC(=O)CC=C(O)Cc1ccc([NH-])cc1: N; 15.568

### CC(=O)NC1CC(=O)N(C(C)=O)C1

- CC(=O)[N-]C1CC(=O)N(C(C)=O)C1: N; 14.972
- CC(=O)NC1[CH-]C(=O)N(C(C)=O)C1: C; 15.139
- [CH2-]C(=O)N1CC(NC(C)=O)CC1=O: C; 15.711
- [CH2-]C(=O)NC1CC(=O)N(C(C)=O)C1: C; 15.889